**Tautomeric equilibria, computed (gas phase, 298.15 K, machine-learned potential, ±2 kJ/mol)**

tautomer A	tautomer B	ΔH (A to B) (kJ/mol)	ΔG (A to B) (kJ/mol)
C=CCC(=O)c1cccc(C(C)C)c1	C=CC=C(O)c1cccc(C(C)C)c1	25.3	26.2
C=CCC(=O)c1cccc(C(C)C)c1	CC=CC(=O)c1cccc(C(C)C)c1	-15.2	-15.6
C=CCC(=O)c1cccc(C2CC2)c1	C=CC=C(O)c1cccc(C2CC2)c1	25.9	27.3
C=CCC(=O)c1cccc(C2CC2)c1	CC=CC(=O)c1cccc(C2CC2)c1	-15.2	-15.7
C=CCC(=O)c1cccc(C=C)c1	C=Cc1cccc(C(=O)C=CC)c1	-15.5	-15.8
C=CCC(=O)c1cccc(C=C)c1	C=CC=C(O)c1cccc(C=C)c1	24.1	25.3
C=CCC(=O)c1cccc(CC)c1	C=CC=C(O)c1cccc(CC)c1	24.9	26.2
C=CCC(=O)c1cccc(CC)c1	CC=CC(=O)c1cccc(CC)c1	-15.2	-15.6
C=CCC(=O)c1cccc(CN)c1	C=CC=C(O)c1cccc(CN)c1	25.6	27.0
C=CCC(=O)c1cccc(CN)c1	CC=CC(=O)c1cccc(CN)c1	-15.3	-15.6
C=CCC(=O)c1cccc(CO)c1	C=CC=C(O)c1cccc(CO)c1	23.5	24.1
C=CCC(=O)c1cccc(CO)c1	CC=CC(=O)c1cccc(CO)c1	-16.4	-17.5
C=CCC(=O)c1cccc(Cc2ccccc2)c1	CC=CC(=O)c1cccc(Cc2ccccc2)c1	-15.7	-16.0
C=CCC(=O)c1cccc(Cc2ccccc2)c1	C=CC=C(O)c1cccc(Cc2ccccc2)c1	23.9	25.7
C=CCC(=O)c1cccc(Cl)c1	C=CC=C(O)c1cccc(Cl)c1	22.6	23.7
C=CCC(=O)c1cccc(Cl)c1	CC=CC(=O)c1cccc(Cl)c1	-15.9	-16.3
C=CCC(=O)c1cccc(NC(C)=O)c1	CC=CC(=O)c1cccc(NC(C)=O)c1	-15.5	-15.9
C=CCC(=O)c1cccc(NC(C)=O)c1	C=CC=C(O)c1cccc(N=C(C)O)c1	69.5	73.0
C=CCC(=O)c1cccc(NC(C)=O)c1	CC=CC(=O)c1cccc(N=C(C)O)c1	26.6	28.3
C=CCC(=O)c1cccc(NC(C)=O)c1	C=CC=C(O)c1cccc(NC(C)=O)c1	25.2	26.8
C=CCC(=O)c1cccc(O)c1	CC=CC(=O)C1=CC=CC(=O)C1	58.0	53.9
C=CCC(=O)c1cccc(O)c1	C=CC=C(O)C1=CC=CC(=O)C1	89.4	87.4
C=CCC(=O)c1cccc(O)c1	CC=CC(=O)c1cccc(O)c1	-15.4	-15.8
C=CCC(=O)c1cccc(O)c1	C=CCC(=O)C1=CC=CC(=O)C1	75.5	72.6
C=CCC(=O)c1cccc(SC)c1	CC=CC(=O)c1cccc(SC)c1	-15.5	-15.8
C=CCC(=O)c1cccc(SC)c1	C=CC=C(O)c1cccc(SC)c1	25.6	26.9
C=CCC(=O)c1cccc([N+](=O)[O-])c1	C=CC=C(O)c1cccc([N+](=O)[O-])c1	20.7	20.6
C=CCC(=O)c1cccc([N+](=O)[O-])c1	CC=CC(=O)c1cccc([N+](=O)[O-])c1	-17.0	-18.7